**Enthalpies of homolysis, calculated (gas phase, 298.15 K, from a machine-learned potential, ±0.5 kcal/mol)**

**COc1ccnc(F)n1**

bond,radicals formed,enthalpy of homolysis (kcal/mol)
C-O,[CH3] + [O]c1ccnc(F)n1,81.6
C-H,[CH2]Oc1ccnc(F)n1 + [H],99.5
C-O,C[O] + Fc1n[c]ccn1,107.7
C-H,COc1c[c]nc(F)n1 + [H],109.2
C-H,COc1[c]cnc(F)n1 + [H],117.5
C-F,COc1ccn[c]n1 + [F],129.5

**O=[N+]([O-])CCc1ccc(C(F)(F)F)cc1**

bond,radicals formed,enthalpy of homolysis (kcal/mol)
C-N,O=[N+][O-] + [CH2]Cc1ccc(C(F)(F)F)cc1,61.8
C-C,[CH2][N+](=O)[O-] + [CH2]c1ccc(C(F)(F)F)cc1,78.2
C-H,O=[N+]([O-])C[CH]c1ccc(C(F)(F)F)cc1 + [H],89.6
C-H,O=[N+]([O-])[CH]Cc1ccc(C(F)(F)F)cc1 + [H],97.3
C-C,[CH2]C[N+](=O)[O-] + FC(F)(F)c1cc[c]cc1,104.2
C-C,O=[N+]([O-])CCc1cc[c]cc1 + F[C](F)F,110.5
C-H,O=[N+]([O-])CCc1[c]cc(C(F)(F)F)cc1 + [H],113.0
C-H,O=[N+]([O-])CCc1c[c]c(C(F)(F)F)cc1 + [H],114.2
C-F,O=[N+]([O-])CCc1ccc([C](F)F)cc1 + [F],119.1